Computed geometry and vibrations of CCC(=O)/N=C\CC#N, C6H8N2O (gas phase, Å, at the energy minimum)

Frequencies (harmonic, cm-1): 18, 50, 55, 131, 163, 210, 228, 311, 349, 453, 464, 561, 603, 665, 771, 828, 856, 968, 993, 1011, 1064, 1089, 1116, 1167, 1233, 1286, 1314, 1387, 1424, 1429, 1449, 1464, 1503, 1509, 1721, 1766, 2304, 3040, 3058, 3064, 3085, 3121, 3134, 3137, 3142
Zero-point energy: 83.9 kcal/mol
Entropy at 298.15 K (vibrations below 60 cm^-1 counted as 60): 415.6 J/(mol K)
Rotational constants (GHz): 3.546, 0.759, 0.726

17
C6H8N2O
H -1.3320 0.6672 0.9106
C 1.4443 0.1420 -0.9851
H -2.6283 -0.4938 1.0984
C 0.1003 -0.5118 -0.8135
C -0.6963 -1.3847 1.1877
H 2.1679 -0.6529 -1.1726
H 1.1942 0.7380 -3.0421
C -1.7084 0.0646 2.8858
H 0.7270 1.9705 -1.8848
N 0.0774 -1.5038 0.1923
H -0.7152 -2.1905 1.9165
N -1.7466 0.2669 4.0228
H 1.7251 0.5693 -0.0185
C -1.6324 -0.2251 1.4556
O -0.8679 -0.2802 -1.4990
C 1.4528 1.1856 -2.0857
H 2.4382 1.6388 -2.1685